Conformers (calculated, isolated molecules, atoms numbered as in the SMILES, hydrogens last, ±0.4 kJ/mol)

FC(F)(F)/C(=N/c1nnnc2c1CCC2)c1ccccn1

conformer: shape, energy above the lowest (kJ/mol)
1: F1-C2-C5-N6 135°; C5-N6-C7-N8 -62°; C2-C5-C16-C17 -42°, 0.0
2: F1-C2-C5-N6 -96°; C5-N6-C7-N8 103°; C2-C5-C16-C17 132°, 5.0

FC(F)(F)/C(=N\c1nnnc2c1CCC2)c1ccccn1

1: F1-C2-C5-N6 110°; C5-N6-C7-N8 98°; C2-C5-C16-C17 -166°, 0.0
2: F1-C2-C5-N6 13°; C5-N6-C7-N8 -101°; C2-C5-C16-C17 163°, 0.1
3: F1-C2-C5-N6 -114°; C5-N6-C7-N8 79°; C2-C5-C16-C17 172°, 0.6
4: F1-C2-C5-N6 -5°; C5-N6-C7-N8 -82°; C2-C5-C16-C17 -175°, 1.1
5: F1-C2-C5-N6 97°; C5-N6-C7-N8 -64°; C2-C5-C16-C17 39°, 10.2

FC(F)(F)[C@@H](Br)c1nncs1

1: F1-C2-C5-Br6 -61°; C2-C5-C7-N8 122°, 0.0
2: F1-C2-C5-Br6 64°; C2-C5-C7-N8 -46°, 12.0

FC(F)(F)[C@@H](Nc1ccccc1)[C@@H]1CCC[C@@H]2COC[C@@H]2C1

1: F1-C2-C5-N6 -52°; C2-C5-N6-C7 -131°; C5-N6-C7-C8 44°; C2-C5-C13-C14 -62°, 0.0
2: F1-C2-C5-N6 67°; C2-C5-N6-C7 -129°; C5-N6-C7-C8 42°; C2-C5-C13-C14 -59°, 6.9
3: F1-C2-C5-N6 -54°; C2-C5-N6-C7 -140°; C5-N6-C7-C8 -17°; C2-C5-C13-C14 72°, 8.6
4: F1-C2-C5-N6 69°; C2-C5-N6-C7 -140°; C5-N6-C7-C8 163°; C2-C5-C13-C14 81°, 11.1

FC(F)(F)[C@@H](Nc1ccccc1)[C@H]1CCC[C@@H]2COC[C@H]2C1

1: F1-C2-C5-N6 65°; C2-C5-N6-C7 -123°; C5-N6-C7-C8 37°; C2-C5-C13-C14 171°, 0.0
2: F1-C2-C5-N6 -49°; C2-C5-N6-C7 -143°; C5-N6-C7-C8 165°; C2-C5-C13-C14 -50°, 3.6
3: F1-C2-C5-N6 -174°; C2-C5-N6-C7 -139°; C5-N6-C7-C8 163°; C2-C5-C13-C14 -58°, 5.6
4: F1-C2-C5-N6 164°; C2-C5-N6-C7 -82°; C5-N6-C7-C8 -29°; C2-C5-C13-C14 43°, 6.6

FC(F)(F)[C@@H](Nc1ncncn1)c1cnccn1

1: F1-C2-C5-N6 -65°; C2-C5-N6-C7 -99°; C5-N6-C7-N8 3°; C2-C5-C13-C14 83°, 0.0
2: F1-C2-C5-N6 -56°; C2-C5-N6-C7 -161°; C5-N6-C7-N8 -174°; C2-C5-C13-C14 -92°, 10.4